Electron affinities of radicals, computed (isolated molecules, 298.15 K, ±2 kJ/mol)

{"radical": "[O]Cc1coc(Cl)n1", "anion": "[O-]Cc1coc(Cl)n1", "electron_affinity_kj_per_mol": 229}
{"radical": "[O]Cc1coc(C(F)(F)F)n1", "anion": "[O-]Cc1coc(C(F)(F)F)n1", "electron_affinity_kj_per_mol": 242}